## Reaction enthalpies from bond strengths, calculated (gas phase, 298.15 K, bond dissociation enthalpies in kcal/mol, machine-learned potential, ±0.5 kcal/mol)

C#Cc1csc(N(C)C)n1 + ClCl → Cl + C#Cc1nc(N(C)C)sc1Cl
Broken: H-C in C#Cc1csc(N(C)C)n1 119.3, Cl-Cl in ClCl 57.8
Formed: H-Cl in Cl 103.0, C-Cl in C#Cc1nc(N(C)C)sc1Cl 98.6
ΔH = 177.1 - 201.6 = -24.5 kcal/mol